## Calculated reaction enthalpies from bond strengths (isolated molecules, 298.15 K, bond dissociation enthalpies in kcal/mol, machine-learned potential, ±0.5 kcal/mol)

C#CC(=O)CC=C + hydrogen peroxide (OO) -> C#CC(=O)CC=CO + water (O)
Broken: C-H in C#CC(=O)CC=C 111.2, O-O in hydrogen peroxide (OO) 50.1
Formed: C-O in C#CC(=O)CC=CO 110.6, H-O in water (O) 118.6
ΔH = 161.3 - 229.2 = -67.9 kcal/mol